Enthalpies of isomers, computed (gas phase, 298.15 K)

C6H9N3 (±0.4 kcal/mol):

isomer: relative enthalpy (kcal/mol)
CC(C)c1cnnnc1: 56.4
N#CC/N=C/C=C/CN: 48.7
C1CCc2n[nH]nc2C1: 24.9
c1cc2c([nH]1)CNCN2: 30.0
CCc1ccnc(N)n1: 0.0
CN(C)c1cnccn1: 27.2
c1n[nH]c2c1NCCC2: 29.1
Nc1cc(C2CC2)[nH]n1: 41.3
NCc1ccc(N)nc1: 10.1
NCc1ccnc(N)c1: 9.3
C#C[C@](N)(C#N)CCN: 66.7
CN(C)c1ccnnc1: 48.4

C6H10N2O2 (±0.2 kcal/mol):

N#C[C@]1(NO)CCC[C@@H]1O: 0.0
N#C[C@]1(NO)CCC[C@H]1O: 0.3

C13H20 (±0.6 kcal/mol):

C[C@H](CC(C)(C)C)c1ccccc1: 0.0
CC(C)C[C@H](C)Cc1ccccc1: 0.6
CC(C)/C=C/C=C/C=C/C1CCC1: 53.0

C8H14O5S (±0.2 kcal/mol):

CC(=O)OC[C@H](C)OC(=O)C[S@](C)=O: 0.6
CC(=O)OC[C@H](C)OC(=O)C[S@@](C)=O: 0.0

C7H9N3OS (±0.2 kcal/mol):

C1C[C@H]2CSc3n[nH]nc3[C@@H]2O1: 4.6
C1C[C@H]2CSc3n[nH]nc3[C@H]2O1: 0.0

C10H8BrNO4 (±0.3 kcal/mol):

O=C(Br)/C=C/[C@H](O)c1ccc([N+](=O)[O-])cc1: 0.0
O=C(Br)/C=C\[C@H](O)c1ccc([N+](=O)[O-])cc1: 1.3

C8H13ClO (±0.2 kcal/mol):

ClC/C=C/OCC1CCC1: 0.0
ClC/C=C\OCC1CCC1: 1.2

C12H14O (±0.2 kcal/mol):

C/C(=C/c1ccc(C)cc1)[C@H]1CO1: 0.2
C/C(=C\c1ccc(C)cc1)[C@H]1CO1: 0.0